**Conformers (computed, gas phase, atoms numbered as in the SMILES, hydrogens last, ±0.4 kJ/mol)**

**CC(=O)NCC(=O)SCc1cccs1**

conformer: shape, ΔE (kJ/mol)
1: C1-C2-N4-C5 -177°; C2-N4-C5-C6 179°; N4-C5-C6-O7 -6°; C5-C6-S8-C9 175°; C6-S8-C9-C10 -82°, 0.0
2: C1-C2-N4-C5 -167°; C2-N4-C5-C6 73°; N4-C5-C6-O7 19°; C5-C6-S8-C9 -173°; C6-S8-C9-C10 83°, 2.2
3: C1-C2-N4-C5 180°; C2-N4-C5-C6 179°; N4-C5-C6-O7 -6°; C5-C6-S8-C9 178°; C6-S8-C9-C10 172°, 4.2
4: C1-C2-N4-C5 -180°; C2-N4-C5-C6 177°; N4-C5-C6-O7 -1°; C5-C6-S8-C9 179°; C6-S8-C9-C10 179°, 4.3
5: C1-C2-N4-C5 179°; C2-N4-C5-C6 -101°; N4-C5-C6-O7 -175°; C5-C6-S8-C9 180°; C6-S8-C9-C10 172°, 5.6

**C[Si](C)(C)[C@@H]1CCCc2nccnc21**

1: C1-Si2-C5-C6 82°, 0.0
2: C1-Si2-C5-C6 -49°, 14.0